Effects of one substituent, computed (gas phase):

Length of the C#N bond

substituent: molecule; length of the C#N bond (Å)
trifluoromethyl: N#CCC(F)(F)F; 1.155
ethynyl: cyanomethylacetylene (C#CCC#N); 1.155
fluoro: N#CCF; 1.155
methoxycarbonyl: COC(=O)CC#N; 1.155
H: acetonitrile (CC#N); 1.155
chloro: N#CCCl; 1.155
formyl: N#CCC=O; 1.156
vinyl: C=CCC#N; 1.156
2-furyl: 2-cyanomethylfuran (N#CCc1ccco1); 1.156
methylsulfonyl: CS(=O)(=O)CC#N; 1.156
phenoxy: N#CCOc1ccccc1; 1.156
acetyl: CC(=O)CC#N; 1.156
2-thienyl: 2-cyanomethylthiophene (N#CCc1cccs1); 1.156
isopropenyl: C=C(C)CC#N; 1.156
methoxymethyl: COCCC#N; 1.156
acetamido: CC(=O)NCC#N; 1.156
4-methoxyphenyl: COc1ccc(CC#N)cc1; 1.156
propargyl: C#CCCC#N; 1.156
hydroxy: N#CCO; 1.156
carboxymethyl: N#CCCC(=O)O; 1.156
4-cyanophenyl: N#CCc1ccc(C#N)cc1; 1.156
methoxy: COCC#N; 1.156
4-nitrophenyl: N#CCc1ccc([N+](=O)[O-])cc1; 1.156
4-chlorophenyl: N#CCc1ccc(Cl)cc1; 1.156
allyl: C=CCCC#N; 1.156
methyl: CCC#N; 1.156
mercapto: N#CCS; 1.156
4-methylphenyl: Cc1ccc(CC#N)cc1; 1.156
4-aminophenyl: N#CCc1ccc(N)cc1; 1.156
cyclobutyl: cyanomethylcyclobutane (N#CCC1CCC1); 1.156
aminomethyl: N#CCCN; 1.156
tert-butyl: CC(C)(C)CC#N; 1.156
ethyl: CCCC#N; 1.156
hydroxymethyl: N#CCCO; 1.156
2-hydroxyethyl: N#CCCCO; 1.156
amino: N#CCN; 1.157
silyl: N#CC[SiH3]; 1.157
dihydroxyboryl: N#CCB(O)O; 1.157
dimethylphosphino: CP(C)CC#N; 1.158
trimethylsilyl: C[Si](C)(C)CC#N; 1.158

Length of the C-C bond

substituent: molecule; length of the C-C bond (Å)
methoxy: COC(=O)Cc1cccs1; 1.511
hydroxymethyl: O=C(CO)Cc1cccs1; 1.512
H: O=CCc1cccs1; 1.513
difluoromethyl: O=C(Cc1cccs1)C(F)F; 1.515
acetoxy: CC(=O)OC(=O)Cc1cccs1; 1.515
chloromethyl: O=C(CCl)Cc1cccs1; 1.518
phenyl: O=C(Cc1cccs1)c1ccccc1; 1.520
carboxymethyl: O=C(O)CC(=O)Cc1cccs1; 1.521
4-methoxyphenyl: COc1ccc(C(=O)Cc2cccs2)cc1; 1.521
2-hydroxyethyl: O=C(CCO)Cc1cccs1; 1.521
4-aminophenyl: Nc1ccc(C(=O)Cc2cccs2)cc1; 1.522
2-oxopropyl: CC(=O)CC(=O)Cc1cccs1; 1.524
mercapto: O=C(S)Cc1cccs1; 1.526
dimethylphosphino: CP(C)C(=O)Cc1cccs1; 1.528

Length of the C:C bond

substituent: molecule; length of the C:C bond (Å)
dimethylamino: CN(C)c1nc(S)cs1; 1.358
amino: Nc1nc(S)cs1; 1.358
acetamido: CC(=O)Nc1nc(S)cs1; 1.361
methylthio: CSc1nc(S)cs1; 1.361
fluoro: Fc1nc(S)cs1; 1.361
mercapto: Sc1csc(S)n1; 1.362
aminomethyl: NCc1nc(S)cs1; 1.362
tert-butyl: CC(C)(C)c1nc(S)cs1; 1.362
methyl: Cc1nc(S)cs1; 1.363
hydroxymethyl: OCc1nc(S)cs1; 1.363
cyclopropyl: Sc1csc(C2CC2)n1; 1.364
benzyl: Sc1csc(Cc2ccccc2)n1; 1.364
acetoxy: CC(=O)Oc1nc(S)cs1; 1.364
chloro: Sc1csc(Cl)n1; 1.364
ethyl: CCc1nc(S)cs1; 1.364
bromo: Sc1csc(Br)n1; 1.365
isopropyl: CC(C)c1nc(S)cs1; 1.365
vinyl: C=Cc1nc(S)cs1; 1.365
phenyl: Sc1csc(-c2ccccc2)n1; 1.365
H: Sc1cscn1; 1.366
trifluoromethyl: FC(F)(F)c1nc(S)cs1; 1.367
ethynyl: C#Cc1nc(S)cs1; 1.368
carbamoyl: NC(=O)c1nc(S)cs1; 1.370
cyano: N#Cc1nc(S)cs1; 1.371
carboxy: O=C(O)c1nc(S)cs1; 1.371
methylsulfonyl: CS(=O)(=O)c1nc(S)cs1; 1.371
methoxycarbonyl: COC(=O)c1nc(S)cs1; 1.371
acetyl: CC(=O)c1nc(S)cs1; 1.371
nitro: O=[N+]([O-])c1nc(S)cs1; 1.372
formyl: O=Cc1nc(S)cs1; 1.373